Reaction energies, computed (gas phase, 298.15 K, ±3 kJ/mol)

reaction: heat of reaction (kJ/mol)
COC(=O)c1csc(-c2ccccc2)n1 + nitric acid (O[N+](=O)[O-]) = COC(=O)c1nc(-c2ccccc2)sc1[N+](=O)[O-] + water (O): -77.4
COC(=O)c1csc(-c2ccccc2)n1 + chlorine (ClCl) = COC(=O)c1nc(-c2ccccc2)sc1Cl + hydrogen chloride (Cl): -92.5
COC(=O)c1csc(-c2ccccc2)n1 + water (O) = methanol (CO) + O=C(O)c1csc(-c2ccccc2)n1: 16.1
COC(=O)c1csc(-c2ccccc2)n1 + chlorine (ClCl) = O=C(OCCl)c1csc(-c2ccccc2)n1 + hydrogen chloride (Cl): -117.2
COP(=O)(C=CCl)OC + hydrogen chloride (Cl) = COP(=O)(CC(Cl)Cl)OC: -50.7
COP(=O)(C=CCl)OC + bromine (BrBr) = COP(=O)(OC)C(Br)C(Cl)Br: -79.8
COP(=O)(C=CCl)OC + water (O) = COP(=O)(OC)C(O)CCl: -32.0
COP(=O)(C=CCl)OC + hydrogen bromide (Br) = COP(=O)(OC)C(Br)CCl: -56.1